Computed bond dissociation enthalpies (isolated molecules, 298.15 K, ±2 kJ/mol):

c1ccc2c(c1)ccc1cncnc12:

bond	radicals formed	bond dissociation enthalpy (kJ/mol)
C-H	[c]1ccc2c(c1)ccc1cncnc12 + hydrogen atom ([H])	472
C-H	[c]1ccc2ccc3cncnc3c2c1 + hydrogen atom ([H])	472
C-H	[c]1cccc2ccc3cncnc3c12 + hydrogen atom ([H])	479
C-H	[c]1cccc2c1ccc1cncnc12 + hydrogen atom ([H])	474
C-H	[c]1cc2cncnc2c2ccccc12 + hydrogen atom ([H])	474
C-H	[c]1cc2ccccc2c2ncncc12 + hydrogen atom ([H])	474
C-H	[c]1ncnc2c1ccc1ccccc12 + hydrogen atom ([H])	443
C-H	[c]1ncc2ccc3ccccc3c2n1 + hydrogen atom ([H])	455

c1ccc2c3c(ccc2c1)CCCC3:

bond	radicals formed	bond dissociation enthalpy (kJ/mol)
C-H	[c]1ccc2c3c(ccc2c1)CCCC3 + hydrogen atom ([H])	472
C-H	[c]1ccc2ccc3c(c2c1)CCCC3 + hydrogen atom ([H])	471
C-H	[c]1cccc2ccc3c(c12)CCCC3 + hydrogen atom ([H])	467
C-H	[c]1cc2ccccc2c2c1CCCC2 + hydrogen atom ([H])	470
C-H	[c]1cc2c(c3ccccc13)CCCC2 + hydrogen atom ([H])	473
C-H	[c]1cccc2c3c(ccc12)CCCC3 + hydrogen atom ([H])	472
C-H	[CH]1CCCc2c1ccc1ccccc21 + hydrogen atom ([H])	357
C-H	[CH]1CCc2c(ccc3ccccc23)C1 + hydrogen atom ([H])	415
C-H	[CH]1CCc2ccc3ccccc3c2C1 + hydrogen atom ([H])	413
C-H	[CH]1CCCc2ccc3ccccc3c21 + hydrogen atom ([H])	355

c1ccc2c[nH]cc2c1:

bond	radicals formed	bond dissociation enthalpy (kJ/mol)
C-H	[c]1ccc2c[nH]cc2c1 + hydrogen atom ([H])	471
C-H	[c]1cccc2c[nH]cc12 + hydrogen atom ([H])	471
C-H	[c]1[nH]cc2ccccc12 + hydrogen atom ([H])	489
N-H	C1=c2ccccc2=C[N]1 + hydrogen atom ([H])	336

c1ccc2cc(OCN3CCCOC3)ccc2c1:

bond	radicals formed	bond dissociation enthalpy (kJ/mol)
C-O	[c]1ccc2ccccc2c1 + [O]CN1CCCOC1	426
C-O	[O]c1ccc2ccccc2c1 + [CH2]N1CCCOC1	256
C-N	[CH2]Oc1ccc2ccccc2c1 + C1C[N]COC1	353
C-H	[c]1ccc2cc(OCN3CCCOC3)ccc2c1 + hydrogen atom ([H])	473
C-H	[c]1ccc2ccc(OCN3CCCOC3)cc2c1 + hydrogen atom ([H])	471
C-H	[c]1cccc2ccc(OCN3CCCOC3)cc12 + hydrogen atom ([H])	473
C-H	[c]1c(OCN2CCCOC2)ccc2ccccc12 + hydrogen atom ([H])	473
C-H	[CH](Oc1ccc2ccccc2c1)N1CCCOC1 + hydrogen atom ([H])	397
C-H	[CH]1CCOCN1COc1ccc2ccccc2c1 + hydrogen atom ([H])	397
C-H	[CH]1COCN(COc2ccc3ccccc3c2)C1 + hydrogen atom ([H])	422
C-H	[CH]1CCN(COc2ccc3ccccc3c2)CO1 + hydrogen atom ([H])	405
C-H	[CH]1OCCCN1COc1ccc2ccccc2c1 + hydrogen atom ([H])	391
C-H	[c]1cc2ccccc2cc1OCN1CCCOC1 + hydrogen atom ([H])	475
C-H	[c]1cc(OCN2CCCOC2)cc2ccccc12 + hydrogen atom ([H])	473
C-H	[c]1cccc2cc(OCN3CCCOC3)ccc12 + hydrogen atom ([H])	473

c1ccc2cc3ncncc3cc2c1:

bond	radicals formed	bond dissociation enthalpy (kJ/mol)
C-H	[c]1ccc2cc3ncncc3cc2c1 + hydrogen atom ([H])	473
C-H	[c]1ccc2cc3cncnc3cc2c1 + hydrogen atom ([H])	472
C-H	[c]1cccc2cc3cncnc3cc12 + hydrogen atom ([H])	475
C-H	[c]1c2ccccc2cc2cncnc12 + hydrogen atom ([H])	484
C-H	[c]1ncc2cc3ccccc3cc2n1 + hydrogen atom ([H])	454
C-H	[c]1ncnc2cc3ccccc3cc12 + hydrogen atom ([H])	439
C-H	[c]1c2ccccc2cc2ncncc12 + hydrogen atom ([H])	475
C-H	[c]1cccc2cc3ncncc3cc12 + hydrogen atom ([H])	474

c1ccc2cc3nscc3cc2c1:

bond	radicals formed	bond dissociation enthalpy (kJ/mol)
C-H	[c]1ccc2cc3nscc3cc2c1 + hydrogen atom ([H])	472
C-H	[c]1ccc2cc3csnc3cc2c1 + hydrogen atom ([H])	472
C-H	[c]1cccc2cc3csnc3cc12 + hydrogen atom ([H])	474
C-H	[c]1c2ccccc2cc2csnc12 + hydrogen atom ([H])	483
C-H	[c]1snc2cc3ccccc3cc12 + hydrogen atom ([H])	493
C-H	[c]1c2ccccc2cc2nscc12 + hydrogen atom ([H])	476
C-H	[c]1cccc2cc3nscc3cc12 + hydrogen atom ([H])	473